# Reaction thermochemistry (calculated, gas phase, 298.15 K, from a machine-learned potential, ±2 kJ/mol)

| reaction | type | heat of reaction (kJ/mol) |
| --- | --- | --- |
| CN(C)CSCC=O + ClCl (chlorine) → CN(CCl)CSCC=O + Cl (hydrogen chloride) | chlorination of a saturated carbon | -143.3 |
| CN(C)CSCC=O + C (methane) → C=O (formaldehyde) + CCSCN(C)C | exchange of groups with methane | 47.5 |
| CN(C)CSCC=O + OO (hydrogen peroxide) → CN(C)CS(=O)CC=O + O (water) | oxidation of the sulfur atom with hydrogen peroxide | -204.2 |
| CN(C)CSCC=O + CO (methanol) → COC(O)CSCN(C)C | addition of methanol to the carbonyl group | -65.4 |
| CN(C)CSCC=O + O (water) → CN(C)CSCC(O)O | hydration of the carbonyl group | -39.5 |
| CN(C)CSCC=O + NO (hydroxylamine) → CN(C)CSCC=NO + O (water) | oxime formation | -49.6 |
| CN(C)CSCC=O + [H][H] (hydrogen) → CN(C)CSCCO | hydrogenation of the C=O bond | -74.9 |
| CN(C)CSCC=O + C#N (hydrogen cyanide) → CN(C)CSCC(O)C#N | addition of hydrogen cyanide to the carbonyl group | -69.6 |
| CN(C)CSCCF + OO (hydrogen peroxide) → CN(C)CS(=O)CCF + O (water) | oxidation of the sulfur atom with hydrogen peroxide | -207.5 |
| CN(C)CSCCF + ClCl (chlorine) → CN(C)CSC(Cl)CF + Cl (hydrogen chloride) | chlorination of a saturated carbon | -116.1 |
| CN(C)CSCCF + C (methane) → CCSCN(C)C + CF (fluoromethane) | exchange of groups with methane | 25.0 |
| CN(C)CSCCF + C (methane) → CCF + CSCN(C)C | exchange of groups with methane | 11.1 |
| CN(C)CSCCF + ClCl (chlorine) → CN(C)CSCC(F)Cl + Cl (hydrogen chloride) | chlorination of a saturated carbon | -132.6 |
| CN(C)CSCCN + C (methane) → CCSCN(C)C + CN (methylamine) | exchange of groups with methane | 26.0 |
| CN(C)CSCCN + ClCl (chlorine) → CN(CCl)CSCCN + Cl (hydrogen chloride) | chlorination of a saturated carbon | -140.6 |
| CN(C)CSCCN + C (methane) → CCN (ethylamine) + CSCN(C)C | exchange of groups with methane | 20.2 |
| CN(C)CSCCN + OO (hydrogen peroxide) → CN(C)CS(=O)CCN + O (water) | oxidation of the sulfur atom with hydrogen peroxide | -209.5 |
| CN(C)CSCCN + ClCl (chlorine) → CN(C)C(Cl)SCCN + Cl (hydrogen chloride) | chlorination of a saturated carbon | -135.0 |
| CN(C)CSCCl + ClCl (chlorine) → CN(C)C(Cl)SCCl + Cl (hydrogen chloride) | chlorination of a saturated carbon | -133.6 |
| CN(C)CSCCl + OO (hydrogen peroxide) → CN(C)CS(=O)CCl + O (water) | oxidation of the sulfur atom with hydrogen peroxide | -202.1 |
| CN(C)CSCCl + ClCl (chlorine) → CN(CCl)CSCCl + Cl (hydrogen chloride) | chlorination of a saturated carbon | -134.3 |
| CN(C)CSCCl + O (water) → CN(C)CSCO + Cl (hydrogen chloride) | exchange of chlorine for hydroxyl | 7.9 |
| CN(C)CSCF + ClCl (chlorine) → CN(CCl)CSCF + Cl (hydrogen chloride) | chlorination of a saturated carbon | -141.3 |
| CN(C)CSCF + OO (hydrogen peroxide) → CN(C)CS(=O)CF + O (water) | oxidation of the sulfur atom with hydrogen peroxide | -191.3 |
| CN(C)CSCF + ClCl (chlorine) → CN(C)CSC(F)Cl + Cl (hydrogen chloride) | chlorination of a saturated carbon | -116.6 |
| CN(C)CSCN + ClCl (chlorine) → CN(CCl)CSCN + Cl (hydrogen chloride) | chlorination of a saturated carbon | -133.2 |
| CN(C)CSCN + OO (hydrogen peroxide) → CN(C)CS(=O)CN + O (water) | oxidation of the sulfur atom with hydrogen peroxide | -207.3 |
| CN(C)CSCN + ClCl (chlorine) → CN(C)CSC(N)Cl + Cl (hydrogen chloride) | chlorination of a saturated carbon | -132.9 |
| CN(C)CSCO → CN(C)CSC=O + [H][H] (hydrogen) | loss of hydrogen from the alcohol | 48.6 |
| CN(C)CSCO + OO (hydrogen peroxide) → CN(C)CS(=O)CO + O (water) | oxidation of the sulfur atom with hydrogen peroxide | -205.2 |
| CN(C)CSCO + ClCl (chlorine) → CN(C)C(Cl)SCO + Cl (hydrogen chloride) | chlorination of a saturated carbon | -131.7 |
| CN(C)CSCO + ClCl (chlorine) → CN(CCl)CSCO + Cl (hydrogen chloride) | chlorination of a saturated carbon | -134.1 |
| COC(=O)CSCBr + C (methane) → CCSCBr + COC=O (methyl formate) | exchange of groups with methane | 32.0 |
| COC(=O)CSCBr + Cl (hydrogen chloride) → COC(=O)CSCCl + Br (hydrogen bromide) | exchange of bromine for chlorine | 10.5 |
| COC(=O)CSCBr + O (water) → CO (methanol) + O=C(O)CSCBr | hydrolysis of the C(=O)-O bond | 22.1 |
| COC(=O)CSCBr + N (ammonia) → COC(=O)CSCN + Br (hydrogen bromide) | exchange of bromine for amino | 7.6 |
| COC(=O)CSCBr + ClCl (chlorine) → O=C(CSCBr)OCCl + Cl (hydrogen chloride) | chlorination of a saturated carbon | -117.8 |
| COC(=O)CSCBr + OO (hydrogen peroxide) → COC(=O)CS(=O)CBr + O (water) | oxidation of the sulfur atom with hydrogen peroxide | -208.0 |
| COC(=O)CSCBr + ClCl (chlorine) → COC(=O)C(Cl)SCBr + Cl (hydrogen chloride) | chlorination of a saturated carbon | -99.7 |
| COC(=O)CSCBr + C (methane) → COC(C)=O (methyl acetate) + CSCBr | exchange of groups with methane | 5.0 |